Enthalpies of isomers (calculated, gas phase, 298.15 K)

C4H6O2S (±0.17 kcal/mol):

isomer: relative enthalpy (kcal/mol)
CS[C@@H]1O[C@H]1C=O: 0.0
CS[C@@H]1O[C@@H]1C=O: 0.6

C7H9N7O (±0.7 kcal/mol):

N[C@@H](O)n1nnnc1Nc1ccccn1: 0.0
CN(C)c1[nH]ncc1/N=N/c1cnon1: 85.2
O/N=C/N(Cc1ncn[nH]1)c1cc[nH]n1: 31.5
C(/CNNc1ccon1)=N\c1nnc[nH]1: 58.6
CN(C)/C(=C/c1nnon1)n1cncn1: 63.8
c1cnc(/N=N/[C@@]23NC[C@@H]2CON3)nn1: 102.4